Isomers (computed, isolated molecules, 298.15 K, ±0.9 kJ/mol)

C10H18O:

isomer,relative enthalpy (kJ/mol)
CCO[C@@]12CCC[C@H]1CCC2,35
CCO[C@@]12CCC[C@@H]1CCC2,0

C6H11F3Si:

isomer,relative enthalpy (kJ/mol)
FC(F)(F)[C@H]1CC[C@@H]([SiH3])C1,3
FC(F)(F)[C@H]1CC[C@H]([SiH3])C1,0

C9H17BO2S:

isomer,relative enthalpy (kJ/mol)
OB(O)[C@H]1CC[C@H]2SCCC[C@@H]2C1,28
OB(O)[C@H]1CC[C@@H]2SCCC[C@@H]2C1,10
OB(O)[C@H]1CC[C@H]2SCCC[C@H]2C1,5
OB(O)[C@H]1CC[C@@H]2SCCC[C@H]2C1,0